Effects of one substituent, computed (gas phase, 298.15 K, machine-learned potential, ±0.02 eV)

Bond dissociation enthalpy:

substituent: molecule; product; bond dissociation enthalpy (eV)
mercapto: CC(=O)CCCCS; [CH2]CC(C)=O + [CH2]CS; 3.837
H: CCCCC(C)=O; [CH2]C + [CH2]CC(C)=O; 3.843
isopropyl: CC(=O)CCCCC(C)C; [CH2]CC(C)=O + [CH2]CC(C)C; 3.856
chloro: CC(=O)CCCCCl; [CH2]CC(C)=O + [CH2]CCl; 3.862
methoxy: COCCCCC(C)=O; [CH2]COC + [CH2]CC(C)=O; 3.916
carboxy: CC(=O)CCCCC(=O)O; [CH2]CC(C)=O + [CH2]CC(=O)O; 3.922
methoxycarbonyl: COC(=O)CCCCC(C)=O; [CH2]CC(=O)OC + [CH2]CC(C)=O; 3.937
hydroxy: CC(=O)CCCCO; [CH2]CC(C)=O + [CH2]CO; 3.971
acetyl: CC(=O)CCCCC(C)=O; [CH2]CC(C)=O + [CH2]CC(C)=O; 3.974
cyano: CC(=O)CCCCC#N; [CH2]CC(C)=O + [CH2]CC#N; 3.977
carbamoyl: CC(=O)CCCCC(N)=O; [CH2]CC(C)=O + [CH2]CC(N)=O; 3.978
nitrooxy: CC(=O)CCCCO[N+](=O)[O-]; [CH2]CC(C)=O + [CH2]CO[N+](=O)[O-]; 3.985

Deprotonation enthalpy:

substituent: molecule; product; deprotonation enthalpy (eV)
4-nitrophenyl: O=[N+]([O-])c1ccc(NC(=S)NS)cc1; O=[N+]([O-])c1ccc(NC(=S)[N-]S)cc1; 13.792
4-cyanophenyl: N#Cc1ccc(NC(=S)NS)cc1; N#Cc1ccc(NC(=S)[N-]S)cc1; 13.852
4-aminophenyl: Nc1ccc(NC(=S)NS)cc1; Nc1ccc(NC(=S)[N-]S)cc1; 14.374
silyl: [SiH3]NC(=S)NS; [SiH3]NC(=S)[N-]S; 14.379
aminomethyl: NCNC(=S)NS; NCNC(=S)[N-]S; 14.539
H: NC(=S)NS; NC(=S)[N-]S; 14.600

Proton affinity:

substituent: molecule; product; proton affinity (eV)
methylsulfinyl: CS(=O)c1cc([Si](C)(C)C)n[nH]1; CS(=O)c1cc([Si](C)(C)C)[nH+][nH]1; 9.624
H: C[Si](C)(C)c1cc[nH]n1; C[Si](C)(C)c1cc[nH][nH+]1; 9.695
4-chlorophenyl: C[Si](C)(C)c1cc(-c2ccc(Cl)cc2)[nH]n1; C[Si](C)(C)c1cc(-c2ccc(Cl)cc2)[nH][nH+]1; 9.815
dihydroxyboryl: C[Si](C)(C)c1cc(B(O)O)[nH]n1; C[Si](C)(C)c1cc(B(O)O)[nH][nH+]1; 9.815
cyclobutyl: C[Si](C)(C)c1cc(C2CCC2)[nH]n1; C[Si](C)(C)c1cc(C2CCC2)[nH][nH+]1; 9.963
cyclopropyl: C[Si](C)(C)c1cc(C2CC2)[nH]n1; C[Si](C)(C)c1cc(C2CC2)[nH][nH+]1; 9.976
4-aminophenyl: C[Si](C)(C)c1cc(-c2ccc(N)cc2)[nH]n1; C[Si](C)(C)c1cc(-c2ccc(N)cc2)[nH][nH+]1; 10.100